Reaction energies (computed, gas phase, 298.15 K, ±0.03 eV):

reaction	type	reaction enthalpy (eV)
NC(=O)C1CCCS1 + chlorine (ClCl) = NC(=O)C1(Cl)CCCS1 + hydrogen chloride (Cl)	chlorination of a saturated carbon	-1.204
NC(=O)C1CCCS1 + hydrogen peroxide (OO) = NC(=O)C1CCCS1=O + water (O)	oxidation of the sulfur atom with hydrogen peroxide	-2.240
NC(=O)C1CCCS1 + methane (C) = CC1CCCS1 + formamide (NC=O)	exchange of groups with methane	0.405
NC(=O)C1CCCS1 + water (O) = ammonia (N) + O=C(O)C1CCCS1	hydrolysis of the C(=O)-N bond	0.119
NC(=O)C1CNCN1 + water (O) = ammonia (N) + O=C(O)C1CNCN1	hydrolysis of the C(=O)-N bond	0.127
NC(=O)C1CNCN1 + chlorine (ClCl) = NC(=O)C1NCNC1Cl + hydrogen chloride (Cl)	chlorination of a saturated carbon	-1.328
NC(=O)C1CNCN1 + methane (C) = CC1CNCN1 + formamide (NC=O)	exchange of groups with methane	0.486
NC(=O)C1CNCN1 + chlorine (ClCl) = NC(=O)C1CNC(Cl)N1 + hydrogen chloride (Cl)	chlorination of a saturated carbon	-1.562
NC(=O)C1CNNC1 + water (O) = ammonia (N) + O=C(O)C1CNNC1	hydrolysis of the C(=O)-N bond	0.055
NC(=O)C1CNNC1 + chlorine (ClCl) = NC(=O)C1(Cl)CNNC1 + hydrogen chloride (Cl)	chlorination of a saturated carbon	-1.206
NC(=O)C1CNNC1 + methane (C) = CC1CNNC1 + formamide (NC=O)	exchange of groups with methane	0.409
NC(=O)C1CNNC1 + chlorine (ClCl) = NC(=O)C1CNNC1Cl + hydrogen chloride (Cl)	chlorination of a saturated carbon	-1.407
NC(=O)C1CNOC1 + water (O) = ammonia (N) + O=C(O)C1CNOC1	hydrolysis of the C(=O)-N bond	0.065
NC(=O)C1CNOC1 + chlorine (ClCl) = NC(=O)C1CONC1Cl + hydrogen chloride (Cl)	chlorination of a saturated carbon	-1.326
NC(=O)C1CNOC1 + chlorine (ClCl) = NC(=O)C1CNOC1Cl + hydrogen chloride (Cl)	chlorination of a saturated carbon	-1.382
NC(=O)C1CNOC1 + methane (C) = CC1CNOC1 + formamide (NC=O)	exchange of groups with methane	0.386
NC(=O)C1OCCC1S + methane (C) = CC1OCCC1S + formamide (NC=O)	exchange of groups with methane	0.393
NC(=O)C1OCCC1S + water (O) = ammonia (N) + O=C(O)C1OCCC1S	hydrolysis of the C(=O)-N bond	0.192
NC(=O)C1OCCC1S + chlorine (ClCl) = NC(=O)C1OCCC1(S)Cl + hydrogen chloride (Cl)	chlorination of a saturated carbon	-1.264
NC(=O)C1OCCC1S + chlorine (ClCl) = NC(=O)C1OC(Cl)CC1S + hydrogen chloride (Cl)	chlorination of a saturated carbon	-1.487
NC(=O)CC1CCCS1 + methane (C) = acetamide (CC(N)=O) + CC1CCCS1	exchange of groups with methane	0.144
NC(=O)CC1CCCS1 + methane (C) = CCC1CCCS1 + formamide (NC=O)	exchange of groups with methane	0.381
NC(=O)CC1CCCS1 + water (O) = ammonia (N) + O=C(O)CC1CCCS1	hydrolysis of the C(=O)-N bond	0.048
NC(=O)CC1CCCS1 + hydrogen peroxide (OO) = NC(=O)CC1CCCS1=O + water (O)	oxidation of the sulfur atom with hydrogen peroxide	-2.339
NC(=O)Cn1ccnc1 + water (O) = ammonia (N) + O=C(O)Cn1ccnc1	hydrolysis of the C(=O)-N bond	0.185
NC(=O)Cn1ccnc1 + nitric acid (O[N+](=O)[O-]) = NC(=O)Cn1cnc([N+](=O)[O-])c1 + water (O)	nitration of the aromatic ring with nitric acid	-1.175
NC(=O)Cn1ccnc1 + methane (C) = CCn1ccnc1 + formamide (NC=O)	exchange of groups with methane	0.332
NC(=O)Cn1ncnn1 + methane (C) = CCn1ncnn1 + formamide (NC=O)	exchange of groups with methane	0.231
NC(=O)Cn1ncnn1 + water (O) = ammonia (N) + O=C(O)Cn1ncnn1	hydrolysis of the C(=O)-N bond	0.149
NC(=O)Cn1ncnn1 + nitric acid (O[N+](=O)[O-]) = NC(=O)Cn1nnc([N+](=O)[O-])n1 + water (O)	nitration of the aromatic ring with nitric acid	-0.766
NC(=O)Cn1ncnn1 + chlorine (ClCl) = NC(=O)C(Cl)n1ncnn1 + hydrogen chloride (Cl)	chlorination of a saturated carbon	-1.000